**Computed conformers (isolated molecules, atoms numbered as in the SMILES, hydrogens last, ±0.4 kJ/mol)**

CN(C)c1cc(N)nc(S)c1

conformer,shape,relative energy (kJ/mol)
1,C1-N2-C4-C5 -13°; C5-C6-N7-H19 -29°; N8-C9-S10-H21 1°,0.0
2,C1-N2-C4-C5 167°; C5-C6-N7-H19 -29°; N8-C9-S10-H21 0°,0.2
3,C1-N2-C4-C5 -166°; C5-C6-N7-H19 -30°; N8-C9-S10-H21 -179°,3.8

CN(C)c1cc(O)cc(-c2ccccc2)n1

conformer,shape,relative energy (kJ/mol)
1,C1-N2-C4-C5 -14°; C5-C6-O7-H24 179°; C8-C9-C10-C11 -28°,0.0
2,C1-N2-C4-C5 -165°; C5-C6-O7-H24 -1°; C8-C9-C10-C11 -24°,0.9
3,C1-N2-C4-C5 15°; C5-C6-O7-H24 2°; C8-C9-C10-C11 -27°,1.2